Deprotonation enthalpies (computed, isolated molecules, 298.15 K, machine-learned potential, ±0.5 kcal/mol)

COC1CCC(=O)C(C(=O)O)C1:

ion formed	atom	deprotonation enthalpy (kcal/mol)
COC1CCC(=O)[C-](C(=O)O)C1	C	330.0
COC1CCC(=O)C(C(=O)[O-])C1	O	334.1

CSC(C)(C)CC(N)=O:

ion formed	atom	deprotonation enthalpy (kcal/mol)
CSC(C)(C)CC([NH-])=O	N	357.1
CSC(C)(C)[CH-]C(N)=O	C	365.9

CC(=O)Oc1cccc(C(C)C)c1:

ion formed	atom	deprotonation enthalpy (kcal/mol)
[CH2-]C(=O)Oc1cccc(C(C)C)c1	C	361.9

Clc1ccc(-c2cnc[nH]2)cc1:

ion formed	atom	deprotonation enthalpy (kcal/mol)
Clc1ccc(-c2cnc[n-]2)cc1	N	336.4

CSCC#CCC=O:

ion formed	atom	deprotonation enthalpy (kcal/mol)
CSCC#C[CH-]C=O	C	343.3

NC1CCN(N)C(=O)C1:

ion formed	atom	deprotonation enthalpy (kcal/mol)
NC1[CH-]C(=O)N(N)CC1	C	368.7
[NH-]N1CCC(N)CC1=O	N	375.6
[NH-]C1CCN(N)C(=O)C1	N	383.0

O=C(O)C1C2C(CF)C12:

ion formed	atom	deprotonation enthalpy (kcal/mol)
O=C([O-])C1C2C(CF)C12	O	339.3
O=C(O)[C-]1C2C(CF)C12	C	376.9

O=C(O)c1csc(F)n1:

ion formed	atom	deprotonation enthalpy (kcal/mol)
O=C([O-])c1csc(F)n1	O	336.4

CC(=O)NCCCCCC(C)C:

ion formed	atom	deprotonation enthalpy (kcal/mol)
CC(=O)[N-]CCCCCC(C)C	N	357.7
[CH2-]C(=O)NCCCCCC(C)C	C	373.6

CS(=O)(=O)C1CCC(NS(=O)(=O)C2NCCCS2)SC1:

ion formed	atom	deprotonation enthalpy (kcal/mol)
CS(=O)(=O)C1CCC([N-]S(=O)(=O)C2NCCCS2)SC1	N	330.6
CS(=O)(=O)[C-]1CCC(NS(=O)(=O)C2NCCCS2)SC1	C	352.4
[CH2-]S(=O)(=O)C1CCC(NS(=O)(=O)C2NCCCS2)SC1	C	355.3
CS(=O)(=O)C1CCC(NS(=O)(=O)[C-]2NCCCS2)SC1	C	357.0